## Tautomers, computed (gas phase, 298.15 K, ±1.9 kJ/mol)

tautomer A            tautomer B            ΔH (A to B) (kJ/mol)  ΔG (A to B) (kJ/mol)
CC(=O)C1CC(=O)N(F)C1  C=C(O)C1CC(=O)N(F)C1  43                    46
CC(=O)C1CC(=O)N(F)C1  C=C(O)C1C=C(O)N(F)C1  108                   111
CC(=O)C1CC(=O)N(F)C1  CC(=O)C1C=C(O)N(F)C1  63                    63
CC(=O)C1CC(=O)N(F)C1  CC(O)=C1CC(=O)N(F)C1  39                    40
CCC(CCC=O)C(=O)OC     CCC(CCC=O)=C(O)OC     117                   114
CCC(CCC=O)C(=O)OC     CCC(CC=CO)=C(O)OC     141                   143
CCC(CCC=O)C(=O)OC     CCC(CC=CO)C(=O)OC     31                    37